## Vibrations of C1C[C@@H]2CN[C@@H]3SCC[C@H]3[C@H]2C1, C10H17NS (computed, gas phase, harmonic)

Harmonic vibrations (cm^-1): 23, 98, 133, 148, 176, 206, 284, 329, 345, 380, 434, 470, 518, 576, 638, 676, 705, 758, 770, 812, 852, 890, 898, 907, 915, 969, 976, 985, 999, 1016, 1042, 1068, 1103, 1117, 1137, 1156, 1169, 1184, 1195, 1200, 1207, 1254, 1265, 1274, 1279, 1295, 1313, 1315, 1323, 1329, 1332, 1358, 1374, 1378, 1399, 1404, 1417, 1477, 1491, 1494, 1502, 1507, 1519, 1523, 2985, 3005, 3012, 3016, 3040, 3041, 3046, 3057, 3062, 3066, 3069, 3090, 3095, 3100, 3117, 3129, 3523
Zero-point energy: 686 kJ/mol
Entropy at 298.15 K (vibrations below 60 cm^-1 counted as 60): 427.5 J/(mol K)
Rotational constants (GHz): 1.622, 0.598, 0.461